# Bond dissociation enthalpies, computed (isolated molecules, 298.15 K, from a machine-learned potential, ±0.5 kcal/mol)

## FC(F)(F)C1(F)CCC1

bond,radicals formed,bond dissociation enthalpy (kcal/mol)
C-C,F[C](F)F + F[C]1CCC1,99.1
C-H,FC(F)(F)C1(F)C[CH]C1 + [H] (hydrogen atom),101.2
C-H,FC(F)(F)C1(F)[CH]CC1 + [H] (hydrogen atom),101.6
C-F,FC(F)(F)[C]1CCC1 + [F] (fluorine atom),115.1
C-F,[F] (fluorine atom) + F[C](F)C1(F)CCC1,126.8

## C=NC(=O)CC

bond,radicals formed,bond dissociation enthalpy (kcal/mol)
C-C,C=N[C]=O + [CH2]C (ethyl radical),69.2
C-N,C=[N] + CC[C]=O,72.7
C-C,[CH2]C(=O)N=C + [CH3] (methyl radical),84.0
C-H,C=NC(=O)[CH]C + [H] (hydrogen atom),90.6
C-H,[CH]=NC(=O)CC + [H] (hydrogen atom),96.7
C-H,[CH2]CC(=O)N=C + [H] (hydrogen atom),100.5

## COC(=O)CC=CS(C)(=O)=O

bond,radicals formed,bond dissociation enthalpy (kcal/mol)
C-S,COC(=O)CC=C[S](=O)=O + [CH3] (methyl radical),72.3
C-C,CO[C]=O + [CH2]C=CS(C)(=O)=O,78.4
C-S,[CH]=CCC(=O)OC + C[S](=O)=O,81.2
C-H,COC(=O)[CH]C=CS(C)(=O)=O + [H] (hydrogen atom),83.3
C-O,[CH3] (methyl radical) + CS(=O)(=O)C=CCC([O])=O,89.1
C-C,[CH2]C(=O)OC + [CH]=CS(C)(=O)=O,97.3
C-H,[CH2]OC(=O)CC=CS(C)(=O)=O + [H] (hydrogen atom),99.8
C-O,C[O] (methoxy radical) + CS(=O)(=O)C=CC[C]=O,100.8
C-H,[CH2]S(=O)(=O)C=CCC(=O)OC + [H] (hydrogen atom),104.3
C-H,COC(=O)C[C]=CS(C)(=O)=O + [H] (hydrogen atom),106.2
C-H,COC(=O)CC=[C]S(C)(=O)=O + [H] (hydrogen atom),110.9

## C=CCC1=CC(=O)OC1=O

bond,radicals formed,bond dissociation enthalpy (kcal/mol)
C-H,C=C[CH]C1=CC(=O)OC1=O + [H] (hydrogen atom),76.2
C-C,[CH]=C (vinyl radical) + [CH2]C1=CC(=O)OC1=O,86.3
C-C,[CH2]C=C (allyl radical) + O=C1[C]=CC(=O)O1,97.8
C-H,C=[C]CC1=CC(=O)OC1=O + [H] (hydrogen atom),108.9
C-H,[CH]=CCC1=CC(=O)OC1=O + [H] (hydrogen atom),111.6
C-H,C=CCC1=[C]C(=O)OC1=O + [H] (hydrogen atom),119.2

## C#CCC(=O)OCC1CC1

bond,radicals formed,bond dissociation enthalpy (kcal/mol)
C-C,C#C[CH2] + O=[C]OCC1CC1,79.4
C-H,C#C[CH]C(=O)OCC1CC1 + [H] (hydrogen atom),85.8
C-O,C#CCC([O])=O + [CH2]C1CC1,87.4
C-H,C#CCC(=O)O[CH]C1CC1 + [H] (hydrogen atom),96.4
C-C,C#CCC(=O)O[CH2] + [CH]1CC1,99.2
C-O,C#CC[C]=O + [O]CC1CC1,99.8
C-H,C#CCC(=O)OC[C]1CC1 + [H] (hydrogen atom),107.4
C-H,C#CCC(=O)OCC1[CH]C1 + [H] (hydrogen atom),109.1
C-C,[C]#C + [CH2]C(=O)OCC1CC1,118.8
C-H,[C]#CCC(=O)OCC1CC1 + [H] (hydrogen atom),133.6

## COc1cccc2cc(S(C)(=O)=O)[nH]c12

bond,radicals formed,bond dissociation enthalpy (kcal/mol)
C-O,[CH3] (methyl radical) + CS(=O)(=O)c1cc2cccc([O])c2[nH]1,59.6
C-S,COc1cccc2cc([S](=O)=O)[nH]c12 + [CH3] (methyl radical),72.4
C-S,COc1cccc2c[c][nH]c12 + C[S](=O)=O,89.1
N-H,COc1cccc2c1[N]C(S(C)(=O)=O)=C2 + [H] (hydrogen atom),94.9
C-H,[CH2]Oc1cccc2cc(S(C)(=O)=O)[nH]c12 + [H] (hydrogen atom),98.4
C-O,C[O] (methoxy radical) + CS(=O)(=O)c1cc2ccc[c]c2[nH]1,103.4
C-H,[CH2]S(=O)(=O)c1cc2cccc(OC)c2[nH]1 + [H] (hydrogen atom),103.6
C-H,COc1c[c]cc2cc(S(C)(=O)=O)[nH]c12 + [H] (hydrogen atom),113.0
C-H,COc1[c]ccc2cc(S(C)(=O)=O)[nH]c12 + [H] (hydrogen atom),113.4
C-H,COc1cc[c]c2cc(S(C)(=O)=O)[nH]c12 + [H] (hydrogen atom),114.5
C-H,COc1cccc2[c]c(S(C)(=O)=O)[nH]c12 + [H] (hydrogen atom),121.1

## CC(C)(C)c1csc(C(F)(F)F)n1

bond,radicals formed,bond dissociation enthalpy (kcal/mol)
C-C,[CH3] (methyl radical) + C[C](C)c1csc(C(F)(F)F)n1,76.5
C-H,[CH2]C(C)(C)c1csc(C(F)(F)F)n1 + [H] (hydrogen atom),102.1
C-C,C[C](C)C (tert-butyl radical) + FC(F)(F)c1n[c]cs1,104.7
C-C,CC(C)(C)c1cs[c]n1 + F[C](F)F,104.8
C-F,CC(C)(C)c1csc([C](F)F)n1 + [F] (fluorine atom),116.4
C-H,CC(C)(C)c1[c]sc(C(F)(F)F)n1 + [H] (hydrogen atom),118.3